**Computed proton affinities (gas phase, 298.15 K, ±1.8 kJ/mol)**

OB(O)C1C=C1S:

ion formed: atom; proton affinity (kJ/mol)
OB([OH2+])C1C=C1S: O; 779.2
OB(O)C1C=C1[SH2+]: S; 762.0

O=C1CC1S:

O=C1CC1[SH2+]: S; 750.3